Distorted molecules, computed positions (Å) and forces (eV/Å, ±0.009). Atoms in the order of the SMILES, hydrogens last

**Cc1ccc(/C=C/C=C\C=C\CC(=O)O)cc1**

Energy above the relaxed shape: 6.327 eV

{"atoms": ["C", "C", "C", "C", "C", "C", "C", "C", "C", "C", "C", "C", "C", "O", "O", "C", "C", "H", "H", "H", "H", "H", "H", "H", "H", "H", "H", "H", "H", "H", "H", "H", "H"],
 "positions": [[4.047, 3.038, -3.675], [2.753, 2.589, -2.918], [2.733, 1.565, -2.158], [1.57, 1.219, -1.376], [0.515, 2.134, -1.399], [-0.669, 1.736, -0.444], [-0.972, 0.755, 0.183], [-2.401, 0.491, 0.879], [-2.585, -0.46, 1.536], [-1.964, -1.77, 1.63], [-2.454, -2.848, 2.288], [-1.751, -4.123, 2.414], [-1.524, -4.633, 3.852], [-2.201, -4.129, 4.817], [-0.671, -5.675, 4.008], [0.462, 3.283, -2.136], [1.574, 3.534, -2.871], [4.656, 3.846, -3.158], [3.847, 3.301, -4.626], [4.663, 2.244, -3.781], [3.709, 0.862, -1.983], [1.637, 0.44, -0.58], [-1.394, 2.667, -0.602], [-0.362, -0.073, 0.131], [-2.884, 1.466, 0.774], [-3.558, -0.501, 2.15], [-1.053, -1.833, 1.39], [-3.349, -2.777, 2.838], [-0.686, -3.935, 2.022], [-2.181, -4.844, 1.99], [-0.66, -5.801, 4.976], [-0.379, 3.865, -2.11], [1.549, 4.339, -3.448]],
 "forces": [[-1.457, 1.515, 3.917], [-0.401, 7.372, -3.291], [1.281, -7.136, 4.667], [1.221, 1.408, -0.072], [-1.406, -4.506, 3.84], [1.457, 12.343, -7.618], [-5.463, -7.898, 5.07], [6.93, 13.521, -9.115], [-6.455, -12.234, 9.31], [-5.292, -0.18, 2.838], [-0.078, 1.587, -0.11], [6.69, 4.898, 3.797], [-3.221, 2.337, 2.886], [2.949, -2.176, -3.176], [-0.655, 1.11, 0.283], [2.211, -1.472, -0.28], [2.114, -4.005, 0.813], [-1.111, -0.829, -0.496], [-0.933, 1.419, -3.086], [2.017, -2.755, 0.056], [-2.391, 1.765, -0.743], [-0.255, 0.593, -1.103], [0.84, -1.991, 0.976], [1.418, -1.892, 0.264], [-0.766, -0.703, 0.552], [1.112, 0.212, -0.923], [6.963, -0.631, -2.615], [-1.251, 0.152, 0.259], [-1.475, -0.824, 0.103], [-3.289, -5.811, -4.028], [0.02, -0.16, -0.417], [-1.782, 1.604, -0.04], [0.46, 3.367, -2.52]]}

**C=CC/C=C/CN=[N+]=[N-]**

Energy above the relaxed shape: 7.594 eV

{"atoms": ["C", "C", "C", "C", "C", "C", "N", "N", "N", "H", "H", "H", "H", "H", "H", "H", "H", "H"],
 "positions": [[-1.957, 1.334, 0.47], [-1.725, 0.521, 1.453], [-0.651, -0.518, 1.706], [-0.152, -0.727, 0.429], [1.306, -0.634, -0.047], [1.786, -1.108, -1.318], [2.06, 0.171, -1.951], [1.12, 1.004, -2.508], [0.232, 1.513, -2.675], [-1.407, 1.259, -0.25], [-2.849, 2.228, 0.488], [-2.311, 0.755, 2.547], [-1.034, -1.225, 2.212], [0.213, 0.042, 2.342], [-0.744, -1.168, -0.378], [1.77, 0.043, 0.765], [1.122, -1.569, -1.741], [2.984, -1.462, -0.975]],
 "forces": [[-8.038, 3.878, 6.216], [-2.248, 0.56, 7.15], [3.053, 8.826, -1.02], [7.497, -2.871, -6.482], [-6.891, 1.1, 6.693], [8.902, 6.371, 6.022], [0.912, 5.195, -4.107], [13.804, -13.094, 6.167], [-12.368, 8.478, -3.278], [5.599, -0.361, -8.566], [2.795, -2.85, 0.051], [1.114, -0.73, -3.117], [-2.408, -5.451, 3.425], [-1.951, -1.366, -1.023], [-0.463, -0.119, 0.534], [0.573, -1.43, -1.853], [-6.278, -6.288, -4.787], [-3.602, 0.15, -2.024]]}

**C=C[C@H](NC(C)=O)O/C=C/CC#N**

Energy above the relaxed shape: 0.704 eV

{"atoms": ["C", "C", "C", "N", "C", "C", "O", "O", "C", "C", "C", "C", "N", "H", "H", "H", "H", "H", "H", "H", "H", "H", "H", "H", "H"],
 "positions": [[-0.174, 3.624, -0.523], [0.603, 2.907, 0.185], [0.516, 1.398, 0.134], [-0.761, 0.825, -0.355], [-0.794, 0.001, -1.431], [-2.13, -0.571, -1.711], [0.184, -0.292, -2.097], [0.752, 0.97, 1.448], [1.011, -0.403, 1.723], [1.211, -1.34, 0.792], [1.413, -2.782, 1.256], [0.254, -3.546, 0.879], [-0.691, -4.161, 0.515], [-1.036, 3.277, -1.152], [-0.108, 4.749, -0.472], [1.382, 3.285, 0.813], [1.35, 0.969, -0.528], [-1.522, 1.08, 0.206], [-2.257, -0.745, -2.742], [-2.961, -0.009, -1.232], [-2.225, -1.561, -1.227], [1.014, -0.559, 2.805], [1.121, -1.13, -0.28], [2.259, -3.203, 0.776], [1.501, -2.85, 2.309]],
 "forces": [[-3.264, 4.172, -2.259], [1.191, -3.232, 1.116], [1.01, -1.578, -1.097], [3.154, 1.128, 0.002], [-0.26, -0.168, -0.055], [-1.325, -0.631, 1.869], [0.105, 0.188, 0.151], [0.204, -1.522, 1.555], [-0.326, 1.815, -0.886], [-0.127, -0.136, 0.571], [-0.667, 1.376, -0.918], [-3.031, -2.231, -1.358], [2.265, 1.551, 0.96], [1.192, -0.015, 0.687], [0.037, -1.336, -0.142], [0.265, 0.206, 0.174], [-1.311, 0.683, 0.59], [-1.362, -0.025, 0.353], [-0.281, 0.11, -1.181], [0.527, -0.039, -0.717], [0.439, 0.271, -0.177], [0.072, 0.03, -0.522], [0.183, -0.216, 0.493], [0.935, -0.487, -0.291], [0.377, 0.083, 1.081]]}